Geometry (computed, gas phase, Å, at the energy minimum):

28
C9H18O
H 1.32 -0.69 2.36
H -4.29 -1.65 -0.02
H 2.29 -1.14 0.96
H -3.81 -1.52 -1.73
C 1.17 -0.25 -1.92
H -1.21 -1.36 -2.16
C 0.23 0.67 0.24
H -3.97 -0.07 -0.76
C -3.67 -1.12 -0.73
H 1.08 2.98 1.41
H 0.94 0.68 -2.44
H 2.39 2.30 2.39
H 2.99 -0.11 2.20
C -1.22 -0.66 -1.32
H -0.08 1.58 -0.28
H 0.46 -1.41 -0.26
H 2.20 -0.19 -1.56
H -1.60 0.28 -1.73
H -0.52 0.47 1.01
C 1.43 2.07 1.91
H 1.12 -1.07 -2.64
C 0.19 -0.48 -0.77
O -1.88 -1.70 0.73
H 2.30 1.20 0.17
H 0.72 1.82 2.69
C -2.22 -1.20 -0.32
C 1.57 0.91 0.93
C 2.07 -0.33 1.65

Structure: CC(=O)C[C@@H](C)CC(C)C

31
C10H18N2O
H -0.01 1.57 2.57
C -1.89 0.55 -3.26
C 0.85 -0.32 2.06
O 2.11 -0.83 0.11
H 2.71 0.53 -1.32
H 0.20 1.09 -1.80
H 1.33 1.03 0.47
H -1.55 -1.35 -2.45
H 0.97 -1.84 -2.13
H -1.08 1.65 0.28
H -2.75 0.25 -3.84
N -1.49 0.24 1.84
C 1.20 -0.78 -2.15
H -2.26 0.75 2.25
C -0.30 0.51 2.62
N -0.65 0.23 4.00
C -1.22 -0.31 -2.50
H -0.51 -1.32 -0.07
H -2.28 0.41 -0.08
H 0.13 0.45 4.61
H 1.45 -0.51 -3.18
C 2.40 -0.52 -1.25
H 0.61 -1.38 2.18
C 1.05 -0.03 0.59
H -1.58 1.59 -3.33
C -1.34 0.59 0.43
C -0.02 0.02 -1.68
H 1.76 -0.11 2.61
C -0.24 -0.26 -0.19
H -0.84 -0.76 4.10
H 3.25 -1.15 -1.53

Structure: C=C[C@@H]1CCO[C@@H]2C[C@H](N)NC[C@@H]12

44
C13H22N6O3
C 2.83 -1.21 -3.55
H 4.00 -1.12 -0.36
H 1.15 -1.53 4.29
H -3.76 0.01 3.04
N -0.23 0.44 -0.01
N -1.41 2.92 2.95
N -1.77 1.10 1.93
O -2.79 -0.94 1.46
N -0.64 1.99 3.54
H -2.57 2.71 -0.08
C 1.69 -0.23 -3.78
H 1.69 0.09 -4.82
C -0.24 -0.43 3.16
H 2.08 -2.35 -1.87
O 1.87 0.93 -2.98
H 0.73 -0.70 -3.57
H -4.02 -1.74 2.84
H -0.11 1.27 -2.47
C -3.34 0.97 0.04
C 3.27 -0.72 -1.05
C -3.92 -0.79 2.31
H 1.83 -1.07 0.51
H 1.12 2.06 -1.49
N -1.25 -0.25 -0.03
H 1.02 0.28 4.69
C 2.06 -0.28 -0.22
C -0.86 0.86 2.89
H 0.41 -0.91 -1.47
O -2.80 2.02 -0.71
C 0.78 0.00 -0.98
H -3.73 0.23 -0.66
H -4.15 1.31 0.69
H 3.73 0.15 -1.52
C 0.70 -0.57 4.10
H -0.57 -1.27 2.57
C -2.30 0.23 0.89
H 3.79 -2.50 -2.16
H 3.76 -0.70 -3.82
H 2.71 -2.03 -4.26
H -4.83 -0.59 1.75
C 0.87 1.14 -2.00
N -2.09 2.41 1.98
H 2.32 0.61 0.36
C 2.97 -1.77 -2.14

Structure: C=Cc1nnnn1[C@@](CO)(/N=N/[C@@H]1CCCCCOC1)OC

19
C5H9NO2S2
H 2.69 -1.20 -2.05
S 2.10 0.90 -1.19
H 2.20 1.01 1.19
C -2.72 -0.65 1.07
H -2.28 -1.62 1.26
C 2.25 -0.89 -1.10
H -2.53 -0.04 1.95
O 1.00 1.19 -2.16
H -3.78 -0.74 0.88
H 2.91 -1.15 -0.28
C 1.41 1.18 0.47
C -2.11 -0.04 -0.15
H -0.52 0.92 -0.98
O -2.70 0.09 -1.20
H 1.14 2.23 0.45
C 0.21 0.32 0.80
N -0.79 0.47 -0.10
H 1.27 -1.33 -0.98
S 0.26 -0.65 2.12

Structure: CC(=O)NC(=S)C[S@@](C)=O

27
C10H13N3O
C -0.91 -0.76 -1.32
C 0.10 0.60 0.84
H 2.24 -1.67 -1.83
H -1.32 2.77 2.19
C -1.78 -0.25 -0.35
C 0.48 -0.61 -1.22
O -3.13 -0.38 -0.43
C 0.97 0.09 -0.12
H 0.87 -1.85 -2.93
H 4.06 -0.84 0.67
H -2.62 2.20 3.25
H 2.66 -1.29 1.36
N -2.17 0.88 1.71
H -3.12 0.96 1.38
H 0.51 1.15 1.68
C -1.28 0.44 0.76
H 2.61 1.10 0.78
H -3.37 -0.86 -1.23
N -2.12 -1.97 -3.26
H -1.02 1.48 3.36
C -1.76 1.89 2.66
C 1.39 -1.16 -2.29
H 2.92 0.58 -0.87
N 3.08 -0.98 0.50
C 2.46 0.28 0.07
H 1.78 -0.35 -2.91
C -1.52 -1.44 -2.42

Structure: CNc1cc(CN)c(C)c(C#N)c1O

21
C7H11NO2
C 0.30 0.95 1.44
H 0.68 -1.58 1.26
H -2.16 1.49 0.84
O -1.25 -0.18 -0.01
H 1.00 -3.13 -0.60
C 0.62 -1.77 -2.13
H -0.63 -2.45 -0.62
H 0.55 0.46 -1.71
H -1.86 1.59 -0.91
H 1.92 -0.95 0.19
O 0.57 0.97 -0.89
C 0.98 2.09 1.54
H 1.08 2.59 2.49
C 0.43 -2.22 -0.75
N 0.78 -1.36 -3.20
H 1.43 2.55 0.67
C 0.11 0.17 0.17
H -0.16 0.50 2.31
C -2.14 0.92 -0.09
C 0.86 -1.16 0.27
H -3.12 0.50 -0.29

Structure: C=C[C@@](O)(CCC#N)OC